Conformers of COP(OC)OCCO, calculated (gas phase, atoms numbered as in the SMILES, hydrogens last, from a machine-learned potential, ±0.004 eV)

conformer: shape | energy above the lowest (eV)
1: C1-O2-P3-O4 84°; O2-P3-O4-C5 54°; O2-P3-O6-C7 94°; P3-O6-C7-C8 -104°; O6-C7-C8-O9 68°; hydrogen bond O9-H···O2 1.98 Å | 0.000
2: C1-O2-P3-O4 -70°; O2-P3-O4-C5 171°; O2-P3-O6-C7 56°; P3-O6-C7-C8 -108°; O6-C7-C8-O9 78°; hydrogen bond O9-H···O2 1.92 Å | 0.047
3: C1-O2-P3-O4 -80°; O2-P3-O4-C5 -42°; O2-P3-O6-C7 -162°; P3-O6-C7-C8 -90°; O6-C7-C8-O9 73°; hydrogen bond O9-H···O4 2.05 Å | 0.074
4: C1-O2-P3-O4 48°; O2-P3-O4-C5 178°; O2-P3-O6-C7 -81°; P3-O6-C7-C8 -171°; O6-C7-C8-O9 -59° | 0.077
5: C1-O2-P3-O4 -74°; O2-P3-O4-C5 173°; O2-P3-O6-C7 45°; P3-O6-C7-C8 161°; O6-C7-C8-O9 60° | 0.080